**Electron affinities of radicals, computed (isolated molecules, 298.15 K, from a machine-learned potential, ±0.4 kcal/mol)**

radical: anion | electron affinity (kcal/mol)
CO[CH]C(=O)NO: CO[CH-]C(=O)NO | 37.3
COCC(=O)[N]O: COCC(=O)[N-]O | 59.5
COCC(=O)N[O]: COCC(=O)N[O-] | 41.4